**Conformers (calculated, isolated molecules, atoms numbered as in the SMILES, hydrogens last, ±0.4 kJ/mol)**

C=C[C@@H](C[C@@H](C=C)C(=O)OC)C(N)=O

conformer: shape | ΔE (kJ/mol)
1: C1-C2-C3-C4 119°; C2-C3-C4-C5 -176°; C3-C4-C5-C6 62°; C4-C5-C6-C7 -118°; C4-C5-C8-O9 -44° | 0.0
2: C1-C2-C3-C4 113°; C2-C3-C4-C5 -174°; C3-C4-C5-C6 -75°; C4-C5-C6-C7 -112°; C4-C5-C8-O9 -81°; hydrogen bond N13-H···O9 2.20 Å | 0.7
3: C1-C2-C3-C4 -12°; C2-C3-C4-C5 -163°; C3-C4-C5-C6 175°; C4-C5-C6-C7 -118°; C4-C5-C8-O9 95° | 3.6
4: C1-C2-C3-C4 -4°; C2-C3-C4-C5 -176°; C3-C4-C5-C6 62°; C4-C5-C6-C7 -120°; C4-C5-C8-O9 -48° | 5.1

C=C[C@@H](C[C@@H](C=C)C(=O)OC)OC

1: C1-C2-C3-C4 120°; C2-C3-C4-C5 -175°; C3-C4-C5-C6 170°; C4-C5-C6-C7 -115°; C4-C5-C8-O9 -63° | 0.0
2: C1-C2-C3-C4 118°; C2-C3-C4-C5 179°; C3-C4-C5-C6 62°; C4-C5-C6-C7 -118°; C4-C5-C8-O9 111° | 0.6
3: C1-C2-C3-C4 -103°; C2-C3-C4-C5 -57°; C3-C4-C5-C6 -178°; C4-C5-C6-C7 -115°; C4-C5-C8-O9 -67° | 5.1
4: C1-C2-C3-C4 114°; C2-C3-C4-C5 -62°; C3-C4-C5-C6 178°; C4-C5-C6-C7 3°; C4-C5-C8-O9 139° | 5.4
5: C1-C2-C3-C4 101°; C2-C3-C4-C5 -71°; C3-C4-C5-C6 -179°; C4-C5-C6-C7 -121°; C4-C5-C8-O9 122° | 8.0

C=C[C@H](C[C@@H](C=C)C(C)(C)C)C(=O)OC

1: C1-C2-C3-C4 -116°; C2-C3-C4-C5 65°; C3-C4-C5-C6 65°; C4-C5-C6-C7 -119°; C4-C5-C8-C9 63° | 0.0
2: C1-C2-C3-C4 -119°; C2-C3-C4-C5 177°; C3-C4-C5-C6 84°; C4-C5-C6-C7 -119°; C4-C5-C8-C9 -54° | 3.9
3: C1-C2-C3-C4 12°; C2-C3-C4-C5 160°; C3-C4-C5-C6 59°; C4-C5-C6-C7 -115°; C4-C5-C8-C9 -61° | 4.1
4: C1-C2-C3-C4 3°; C2-C3-C4-C5 75°; C3-C4-C5-C6 69°; C4-C5-C6-C7 -114°; C4-C5-C8-C9 -175° | 8.5
5: C1-C2-C3-C4 -105°; C2-C3-C4-C5 -67°; C3-C4-C5-C6 86°; C4-C5-C6-C7 -123°; C4-C5-C8-C9 67° | 9.5

C=C[C@@H](C[C@@H](C=C)C(=O)OC)C(C)(C)C

1: C1-C2-C3-C4 110°; C2-C3-C4-C5 -71°; C3-C4-C5-C6 177°; C4-C5-C6-C7 -119°; C4-C5-C8-O9 -51° | 0.0
2: C1-C2-C3-C4 107°; C2-C3-C4-C5 -70°; C3-C4-C5-C6 -179°; C4-C5-C6-C7 -120°; C4-C5-C8-O9 121° | 1.6
3: C1-C2-C3-C4 110°; C2-C3-C4-C5 -72°; C3-C4-C5-C6 170°; C4-C5-C6-C7 108°; C4-C5-C8-O9 -37° | 2.6
4: C1-C2-C3-C4 110°; C2-C3-C4-C5 -71°; C3-C4-C5-C6 177°; C4-C5-C6-C7 4°; C4-C5-C8-O9 137° | 5.2
5: C1-C2-C3-C4 119°; C2-C3-C4-C5 -132°; C3-C4-C5-C6 69°; C4-C5-C6-C7 -120°; C4-C5-C8-O9 99° | 12.8

C=C[C@H](C[C@@H](C=C)C(C)(C)C)C(C)C

1: C1-C2-C3-C4 -121°; C2-C3-C4-C5 66°; C3-C4-C5-C6 66°; C4-C5-C6-C7 -119°; C4-C5-C8-C9 63° | 0.0
2: C1-C2-C3-C4 -118°; C2-C3-C4-C5 63°; C3-C4-C5-C6 68°; C4-C5-C6-C7 -117°; C4-C5-C8-C9 68° | 0.7
3: C1-C2-C3-C4 -115°; C2-C3-C4-C5 69°; C3-C4-C5-C6 73°; C4-C5-C6-C7 -115°; C4-C5-C8-C9 -54° | 1.1
4: C1-C2-C3-C4 -126°; C2-C3-C4-C5 64°; C3-C4-C5-C6 66°; C4-C5-C6-C7 -118°; C4-C5-C8-C9 -59° | 2.3
5: C1-C2-C3-C4 -122°; C2-C3-C4-C5 70°; C3-C4-C5-C6 71°; C4-C5-C6-C7 22°; C4-C5-C8-C9 67° | 6.3

C=C[C@H](C[C@@H](C=C)C(C)(C)C)N(C)C

1: C1-C2-C3-C4 -116°; C2-C3-C4-C5 59°; C3-C4-C5-C6 65°; C4-C5-C6-C7 -123°; C4-C5-C8-C9 -58° | 0.0
2: C1-C2-C3-C4 3°; C2-C3-C4-C5 79°; C3-C4-C5-C6 70°; C4-C5-C6-C7 -115°; C4-C5-C8-C9 -54° | 1.3
3: C1-C2-C3-C4 -122°; C2-C3-C4-C5 75°; C3-C4-C5-C6 71°; C4-C5-C6-C7 16°; C4-C5-C8-C9 -54° | 2.8
4: C1-C2-C3-C4 -125°; C2-C3-C4-C5 176°; C3-C4-C5-C6 123°; C4-C5-C6-C7 -113°; C4-C5-C8-C9 57° | 4.9
5: C1-C2-C3-C4 -115°; C2-C3-C4-C5 144°; C3-C4-C5-C6 138°; C4-C5-C6-C7 -124°; C4-C5-C8-C9 53° | 9.8